## Calculated bonds broken and formed (gas phase, 298.15 K, bond dissociation enthalpies in kJ/mol, from a machine-learned potential, ±2 kJ/mol)

CNS(=O)(=O)c1cccc(C)c1 + CCl → Cc1cccc(S(C)(=O)=O)c1 + CNCl: ΔH 111.5 kJ/mol
  broken: S-N in CNS(=O)(=O)c1cccc(C)c1 310.3, C-Cl in CCl 349.7
  formed: S-C in Cc1cccc(S(C)(=O)=O)c1 299.7, N-Cl in CNCl 248.8